Computed positions (Å) and forces (eV/Å, ±0.009), one bond to hydrogen stretched or pressed. Atoms in the order of the SMILES, hydrogens last

| molecule | bond | relaxed length (Å) | length (Å) | force on H, away from its neighbour (eV/Å) | energy above the relaxed shape (eV) |
| --- | --- | --- | --- | --- | --- |
| CC#C[C@H]1C=CCC[C@H]1C | C5–H15 | 1.082 | 0.996 | 3.889 | 0.156 |
| C=C(C)/C=C/C=C\S | C7–H17 | 1.079 | 1.187 | -2.804 | 0.168 |

## CC#C[C@H]1C=CCC[C@H]1C

atom x y z Fx Fy Fz
C1 0.985 2.651 -2.547 -0.003 -0.033 0.008
C2 0.251 1.744 -1.668 0.006 0.014 -0.015
C3 -0.364 0.998 -0.946 -0.005 -0.004 0.008
C4 -1.103 0.065 -0.084 0.052 -0.032 0.045
C5 -1.301 -1.249 -0.803 2.394 0.007 2.835
C6 -0.654 -2.367 -0.473 0.087 -0.017 0.094
C7 0.364 -2.446 0.627 0.023 -0.007 -0.047
C8 0.790 -1.061 1.100 -0.006 -0.005 0.032
C9 -0.420 -0.154 1.279 -0.002 0.013 0.006
C10 -0.062 1.156 1.961 -0.002 0.008 0.011
H11 1.782 3.155 -2.003 0.009 0.006 0.005
H12 1.433 2.107 -3.377 -0.002 0.007 0.007
H13 0.323 3.411 -2.956 -0.006 0.013 -0.009
H14 -2.087 0.505 0.102 -0.014 0.008 -0.002
H15 -1.942 -1.251 -1.565 -2.510 0.004 -2.970
H16 -0.862 -3.276 -1.026 -0.007 0.019 0.000
H17 -0.054 -3.015 1.463 -0.005 -0.009 0.015
H18 1.230 -3.013 0.279 -0.017 0.003 0.011
H19 1.344 -1.135 2.038 -0.009 -0.002 -0.012
H20 1.459 -0.606 0.366 0.007 0.005 -0.016
H21 -1.151 -0.685 1.898 0.004 0.007 -0.005
H22 0.707 1.685 1.398 0.000 -0.001 -0.008
H23 0.315 0.971 2.966 0.006 -0.002 0.007
H24 -0.930 1.812 2.039 -0.002 0.001 0.000

## C=C(C)/C=C/C=C\S

atom x y z Fx Fy Fz
C1 -2.259 -0.926 1.893 -0.002 0.020 -0.005
C2 -1.111 -0.849 1.201 -0.007 0.002 -0.007
C3 -0.050 -1.903 1.321 -0.001 -0.019 -0.005
C4 -0.879 0.279 0.310 -0.027 0.009 0.009
C5 0.226 0.462 -0.438 0.030 -0.010 -0.016
C6 0.409 1.601 -1.309 0.007 0.093 -0.065
C7 1.492 1.818 -2.076 0.173 2.141 -1.530
S8 2.862 0.722 -2.136 -0.007 0.045 -0.026
H9 -3.018 -0.161 1.798 0.009 -0.010 0.004
H10 -2.459 -1.750 2.562 -0.003 -0.006 0.001
H11 0.887 -1.473 1.674 0.012 0.003 0.004
H12 0.150 -2.367 0.354 -0.004 0.003 0.012
H13 -0.358 -2.679 2.019 0.003 0.007 -0.009
H14 -1.671 1.020 0.258 -0.001 0.000 -0.002
H15 1.024 -0.271 -0.395 0.011 -0.005 0.000
H16 -0.387 2.334 -1.345 -0.009 0.005 0.002
H17 1.564 2.782 -2.764 -0.194 -2.272 1.632
H18 3.585 1.450 -2.990 0.010 -0.004 -0.003